Computed geometry and vibrations (isolated molecules, Å, at the energy minimum):

O=C1C[C@H](F)CN1, C4H6FNO:

Harmonic vibrations (cm^-1): 94, 159, 374, 393, 466, 487, 582, 683, 782, 860, 893, 906, 983, 1033, 1090, 1113, 1192, 1256, 1282, 1286, 1335, 1384, 1389, 1453, 1461, 1524, 1803, 3032, 3078, 3114, 3118, 3154, 3660
Zero-point energy: 64.9 kcal/mol
Entropy at 298.15 K (vibrations below 60 cm^-1 counted as 60): 329.0 J/(mol K)
Rotational constants (GHz): 5.037, 2.240, 1.860

13
O=C1C[C@H](F)CN1
O -1.96 -1.19 -1.21
C -1.04 -0.61 -0.68
C 0.01 -1.20 0.25
C 0.71 0.01 0.85
F 0.06 0.35 2.03
C 0.48 1.13 -0.16
N -0.73 0.71 -0.83
H 0.70 -1.79 -0.35
H -0.43 -1.84 1.00
H 1.75 -0.14 1.09
H 1.32 1.20 -0.85
H 0.36 2.08 0.35
H -1.25 1.28 -1.48

NC[C@H](S)c1ccccc1, C8H11NS:

Harmonic vibrations (cm^-1): 39, 81, 141, 187, 196, 221, 266, 296, 383, 411, 425, 529, 562, 626, 711, 737, 769, 833, 851, 860, 899, 939, 947, 990, 1008, 1018, 1044, 1058, 1098, 1110, 1161, 1175, 1200, 1212, 1242, 1319, 1349, 1370, 1381, 1396, 1488, 1493, 1532, 1633, 1652, 1666, 2690, 3050, 3057, 3102, 3174, 3179, 3189, 3198, 3209, 3500, 3586
Zero-point energy: 109.3 kcal/mol
Entropy at 298.15 K (vibrations below 60 cm^-1 counted as 60): 413.1 J/(mol K)
Rotational constants (GHz): 1.690, 0.806, 0.682

21
NC[C@H](S)c1ccccc1
N -1.27 -0.86 -2.13
C -1.07 -1.68 -0.95
C 0.24 -1.43 -0.20
S 0.39 -2.52 1.26
C 0.37 -0.01 0.28
C 1.38 0.81 -0.20
C 1.48 2.14 0.21
C 0.56 2.66 1.11
C -0.46 1.84 1.60
C -0.56 0.52 1.19
H -0.53 -1.02 -2.80
H -1.24 0.12 -1.88
H -1.11 -2.73 -1.25
H -1.90 -1.52 -0.26
H 1.08 -1.64 -0.87
H 0.15 -3.67 0.61
H 2.10 0.41 -0.90
H 2.28 2.76 -0.17
H 0.63 3.69 1.43
H -1.18 2.24 2.31
H -1.34 -0.11 1.58

CC[C@H]1C(=O)NC(=O)[C@H]1C1CC1, C9H13NO2:

Harmonic vibrations (cm^-1): 48, 76, 120, 138, 172, 190, 198, 246, 316, 348, 376, 428, 452, 574, 605, 642, 651, 723, 736, 781, 796, 803, 850, 868, 912, 943, 973, 977, 1026, 1056, 1083, 1090, 1124, 1134, 1148, 1171, 1206, 1209, 1245, 1255, 1277, 1311, 1329, 1345, 1365, 1374, 1396, 1409, 1422, 1479, 1504, 1509, 1515, 1522, 1795, 1838, 3014, 3036, 3059, 3082, 3092, 3114, 3121, 3144, 3155, 3170, 3231, 3252, 3624
Zero-point energy: 133.2 kcal/mol
Entropy at 298.15 K (vibrations below 60 cm^-1 counted as 60): 437.5 J/(mol K)
Rotational constants (GHz): 1.150, 0.909, 0.638

25
CC[C@H]1C(=O)NC(=O)[C@H]1C1CC1
C 0.27 1.28 2.53
C -0.34 1.51 1.15
C -1.06 0.28 0.63
C -1.96 0.58 -0.55
O -2.62 1.57 -0.75
N -1.95 -0.55 -1.36
C -1.03 -1.51 -0.98
O -0.90 -2.58 -1.51
C -0.21 -0.93 0.17
C 1.18 -0.55 -0.31
C 1.44 -0.04 -1.70
C 1.95 -1.39 -1.28
H 0.98 0.46 2.52
H 0.80 2.17 2.88
H -0.50 1.05 3.26
H -1.06 2.33 1.20
H 0.43 1.82 0.44
H -1.74 -0.07 1.42
H -2.55 -0.66 -2.16
H -0.12 -1.69 0.94
H 1.78 -0.08 0.47
H 0.61 -0.02 -2.40
H 2.14 0.77 -1.82
H 1.46 -2.26 -1.69
H 3.01 -1.50 -1.11

CC[C@H]1C(=O)NC(=O)[C@@H]1C1CC1, C9H13NO2:

Harmonic vibrations (cm^-1): 31, 64, 110, 130, 136, 166, 182, 251, 284, 315, 369, 425, 433, 586, 618, 630, 664, 698, 734, 771, 796, 833, 874, 888, 910, 951, 961, 997, 1030, 1054, 1077, 1085, 1111, 1135, 1139, 1193, 1200, 1204, 1229, 1255, 1268, 1294, 1304, 1348, 1371, 1375, 1383, 1421, 1426, 1477, 1498, 1507, 1512, 1520, 1798, 1840, 3029, 3040, 3061, 3065, 3088, 3115, 3122, 3146, 3148, 3156, 3234, 3248, 3622
Zero-point energy: 132.9 kcal/mol
Entropy at 298.15 K (vibrations below 60 cm^-1 counted as 60): 445.9 J/(mol K)
Rotational constants (GHz): 1.124, 0.845, 0.572

25
CC[C@H]1C(=O)NC(=O)[C@@H]1C1CC1
C 0.84 -1.21 -2.19
C 1.41 -1.39 -0.79
C 0.41 -1.01 0.31
C 1.00 -1.37 1.66
O 1.31 -2.46 2.06
N 1.16 -0.19 2.37
C 0.73 0.94 1.71
O 0.82 2.07 2.13
C 0.10 0.49 0.39
C -1.37 0.81 0.40
C -1.83 2.19 0.05
C -2.08 1.06 -0.91
H -0.05 -1.82 -2.33
H 1.57 -1.49 -2.95
H 0.57 -0.17 -2.38
H 1.70 -2.43 -0.64
H 2.32 -0.79 -0.67
H -0.50 -1.60 0.17
H 1.58 -0.16 3.29
H 0.58 1.05 -0.41
H -1.94 0.28 1.16
H -2.68 2.59 0.59
H -1.07 2.91 -0.19
H -1.48 1.02 -1.81
H -3.08 0.69 -1.02

CS(=O)(=O)CC(=S)OCc1ccc(N)cc1, C10H13NO3S2:

Harmonic vibrations (cm^-1): 14, 45, 46, 65, 79, 112, 144, 204, 211, 242, 259, 279, 298, 333, 344, 357, 386, 404, 416, 453, 491, 498, 531, 597, 605, 625, 650, 710, 724, 758, 792, 802, 831, 840, 861, 888, 952, 973, 976, 981, 1004, 1012, 1034, 1096, 1125, 1146, 1172, 1201, 1230, 1244, 1265, 1273, 1310, 1325, 1350, 1358, 1362, 1382, 1418, 1442, 1454, 1458, 1474, 1498, 1562, 1634, 1657, 1675, 3056, 3077, 3081, 3142, 3163, 3171, 3173, 3173, 3174, 3190, 3196, 3571, 3674
Zero-point energy: 141.2 kcal/mol
Entropy at 298.15 K (vibrations below 60 cm^-1 counted as 60): 535.0 J/(mol K)
Rotational constants (GHz): 0.628, 0.320, 0.261

29
CS(=O)(=O)CC(=S)OCc1ccc(N)cc1
C -1.57 0.16 -1.92
S -2.03 -1.52 -1.64
O -2.32 -1.69 -0.25
O -3.00 -1.90 -2.63
C -0.55 -2.47 -2.04
C 0.68 -1.95 -1.36
S 1.83 -1.08 -2.13
O 0.66 -2.27 -0.07
C 1.59 -1.62 0.83
C 1.14 -0.22 1.11
C 1.96 0.87 0.84
C 1.53 2.16 1.10
C 0.26 2.39 1.62
N -0.21 3.69 1.81
C -0.57 1.30 1.88
C -0.13 0.01 1.64
H -1.19 0.27 -2.93
H -0.83 0.46 -1.18
H -2.49 0.72 -1.79
H -0.43 -2.44 -3.12
H -0.80 -3.47 -1.70
H 1.56 -2.25 1.71
H 2.59 -1.64 0.39
H 2.94 0.71 0.42
H 2.18 3.00 0.88
H -0.95 3.78 2.49
H 0.51 4.38 1.95
H -1.57 1.46 2.27
H -0.79 -0.83 1.82

C=CCO/C=C\c1ccco1, C9H10O2:

Harmonic vibrations (cm^-1): 19, 56, 76, 109, 120, 211, 286, 302, 375, 440, 496, 608, 616, 669, 686, 737, 752, 789, 821, 879, 901, 916, 930, 940, 954, 982, 1017, 1029, 1042, 1111, 1125, 1170, 1186, 1227, 1255, 1274, 1311, 1319, 1386, 1408, 1450, 1466, 1506, 1538, 1618, 1695, 1707, 3032, 3112, 3144, 3170, 3177, 3220, 3240, 3260, 3286, 3292
Zero-point energy: 106.4 kcal/mol
Entropy at 298.15 K (vibrations below 60 cm^-1 counted as 60): 427.9 J/(mol K)
Rotational constants (GHz): 3.420, 0.474, 0.446

21
C=CCO/C=C\c1ccco1
C -2.96 2.00 1.69
C -2.37 1.63 0.55
C -2.36 0.22 0.06
O -1.03 -0.26 -0.17
C -0.31 -0.45 0.97
C 0.99 -0.73 0.94
C 1.80 -0.83 -0.25
C 1.56 -0.74 -1.59
C 2.82 -0.93 -2.24
C 3.73 -1.12 -1.25
O 3.13 -1.06 -0.03
H -2.97 3.02 2.01
H -3.47 1.27 2.32
H -1.86 2.35 -0.06
H -2.85 0.14 -0.91
H -2.88 -0.44 0.76
H -0.86 -0.38 1.90
H 1.49 -0.90 1.89
H 0.60 -0.57 -2.04
H 3.02 -0.93 -3.30
H 4.79 -1.30 -1.25